Bond lengths and angles (computed, isolated molecules, atoms numbered as in the SMILES, hydrogens last)

C=C[C@H](CN)S/C=C\OC(C)=O

| bond | length (Å) |
| --- | --- |
| C1=C2 | 1.333 |
| C2-C3 | 1.496 |
| C3-C4 | 1.520 |
| C4-N5 | 1.457 |
| C3-S6 | 1.833 |
| S6-C7 | 1.746 |
| C7=C8 | 1.331 |
| C8-O9 | 1.379 |
| O9-C10 | 1.363 |
| C10-C11 | 1.496 |
| C10=O12 | 1.199 |

| angle | value (degrees) |
| --- | --- |
| C1-C2-C3 | 125.6 |
| C2-C3-C4 | 115.3 |
| C2-C3-S6 | 110.0 |
| C4-C3-S6 | 111.5 |
| C3-C4-N5 | 109.8 |
| C3-S6-C7 | 99.7 |
| S6-C7-C8 | 123.8 |
| C7-C8-O9 | 119.5 |
| C8-O9-C10 | 117.0 |
| O9-C10-C11 | 110.0 |
| O9-C10-O12 | 123.6 |
| C11-C10-O12 | 126.3 |

CN(C)[C@H]1C[C@H]2CCCOCC[C@H]2[C@H](C(=O)Nc2cncnc2)C1

| bond | length (Å) |
| --- | --- |
| C1-N2 | 1.451 |
| N2-C3 | 1.452 |
| N2-C4 | 1.464 |
| C4-C5 | 1.525 |
| C5-C6 | 1.530 |
| C6-C7 | 1.534 |
| C7-C8 | 1.534 |
| C8-C9 | 1.527 |
| C9-O10 | 1.415 |
| O10-C11 | 1.411 |
| C11-C12 | 1.527 |
| C12-C13 | 1.541 |
| C13-C14 | 1.541 |
| C14-C15 | 1.530 |
| C15=O16 | 1.216 |
| C15-N17 | 1.372 |
| N17-C18 | 1.399 |
| C18:C19 | 1.396 |
| C19:N20 | 1.335 |
| N20:C21 | 1.329 |
| C21:N22 | 1.334 |
| N22:C23 | 1.327 |
| C14-C24 | 1.529 |
| C24-C4 | 1.534 |
| C13-C6 | 1.540 |
| C23:C18 | 1.394 |

| angle | value (degrees) |
| --- | --- |
| C1-N2-C3 | 110.0 |
| C1-N2-C4 | 114.7 |
| C3-N2-C4 | 112.1 |
| N2-C4-C5 | 111.1 |
| N2-C4-C24 | 115.0 |
| C5-C4-C24 | 110.7 |
| C4-C5-C6 | 111.3 |
| C5-C6-C7 | 112.2 |
| C5-C6-C13 | 111.0 |
| C7-C6-C13 | 115.9 |
| C6-C7-C8 | 117.2 |
| C7-C8-C9 | 112.9 |
| C8-C9-O10 | 114.8 |
| C9-O10-C11 | 115.2 |